## Heats of reaction, calculated (isolated molecules, 298.15 K, ±0.03 eV)

reaction: type, ΔH (eV), Gibbs energy of reaction (eV), log10 K
CCC1CC(OC)CCC1=O + CN ⇌ CCC1CC(OC)CCC1=NC + O: imine formation with methylamine, 0.018, 0.071, -1.2
CCC1CC(OC)CCC1=O + NO ⇌ CCC1CC(OC)CCC1=NO + O: oxime formation, -0.431, -0.359, 6.1
CCC1CC(OC)CCC1=O + ClCl ⇌ CCC1CC(OC)CC(Cl)C1=O + Cl: chlorination of a saturated carbon, -1.210, -1.189, 20.1
CCC1CC(OC)CCC1=O + O ⇌ CCC1CC(OC)CCC1(O)O: hydration of the carbonyl group, -0.257, 0.247, -4.2
CCC1CC(S)CCC1=O + ClCl ⇌ CCC1C(=O)CCC(S)C1Cl + Cl: chlorination of a saturated carbon, -1.289, -1.244, 21.0
CCC1CC(S)CCC1=O + [H][H] ⇌ CCC1CC(S)CCC1O: hydrogenation of the C=O bond, -0.646, -0.270, 4.6
CCC1CC(S)CCC1=O + CO ⇌ CCC1CC(S)CCC1(O)OC: addition of methanol to the carbonyl group, -0.424, 0.150, -2.5
CCC1CC(S)CCC1=O + NO ⇌ CCC1CC(S)CCC1=NO + O: oxime formation, -0.452, -0.378, 6.4
CCC1CC([N+](=O)[O-])CCC1=O + CO ⇌ CCC1CC([N+](=O)[O-])CCC1(O)OC: addition of methanol to the carbonyl group, -0.445, 0.114, -1.9
CCC1CC([N+](=O)[O-])CCC1=O + C ⇌ CC + CC1CC([N+](=O)[O-])CCC1=O: exchange of groups with methane, 0.120, 0.060, -1.0
CCC1CC([N+](=O)[O-])CCC1=O + ClCl ⇌ CCC1C(=O)CCC([N+](=O)[O-])C1Cl + Cl: chlorination of a saturated carbon, -1.217, -1.195, 20.2
CCC1CC([N+](=O)[O-])CCC1=O + 3 [H][H] ⇌ CCC1CC(N)CCC1=O + 2 O: reduction of the nitro group with hydrogen, -4.499, -4.359, 73.7
CCC1CCC(=O)C(C#N)C1 + C ⇌ CC + CC1CCC(=O)C(C#N)C1: exchange of groups with methane, 0.093, 0.063, -1.1
CCC1CCC(=O)C(C#N)C1 + CN ⇌ CCC1CCC(=NC)C(C#N)C1 + O: imine formation with methylamine, -0.043, 0.010, -0.2
CCC1CCC(=O)C(C#N)C1 + C ⇌ C#N + CCC1CCC(=O)C(C)C1: exchange of groups with methane, 0.285, 0.271, -4.6
CCC1CCC(=O)C(C#N)C1 + O ⇌ CCC1CCC(=O)C(C(N)=O)C1: addition of water to the C≡N bond, -0.882, -0.373, 6.3
CCC1CCC(=O)C(C(=O)O)C1 + C ⇌ CC + CC1CCC(=O)C(C(=O)O)C1: exchange of groups with methane, 0.097, 0.063, -1.1
CCC1CCC(=O)C(C(=O)O)C1 + CO ⇌ CCC1CCC(=O)C(C(=O)OC)C1 + O: esterification with methanol, -0.207, -0.179, 3.0
CCC1CCC(=O)C(C(=O)O)C1 + O ⇌ CCC1CCC(O)(O)C(C(=O)O)C1: hydration of the carbonyl group, -0.448, 0.064, -1.1
CCC1CCC(=O)C(C(=O)O)C1 + NO ⇌ CCC1CCC(=NO)C(C(=O)O)C1 + O: oxime formation, -0.470, -0.418, 7.1
CCC1CCC(=O)C(C(C)(C)C)C1 + NO ⇌ CCC1CCC(=NO)C(C(C)(C)C)C1 + O: oxime formation, -0.397, -0.325, 5.5
CCC1CCC(=O)C(C(C)(C)C)C1 + O ⇌ CCC1CCC(O)(O)C(C(C)(C)C)C1: hydration of the carbonyl group, -0.076, 0.444, -7.5
CCC1CCC(=O)C(C(C)(C)C)C1 + C ⇌ CC + CC1CCC(=O)C(C(C)(C)C)C1: exchange of groups with methane, 0.094, 0.059, -1.0
CCC1CCC(=O)C(C(C)(C)C)C1 + C#N ⇌ CCC1CCC(O)(C#N)C(C(C)(C)C)C1: addition of hydrogen cyanide to the carbonyl group, -0.397, 0.115, -1.9